Vibrations, computed (isolated molecules, harmonic):

NC[C@H]1C[C@H](OCO)S[C@@H](O)S1, C6H13NO3S2:

Harmonic vibrations (cm^-1): 50, 75, 111, 119, 138, 193, 214, 248, 270, 295, 297, 336, 369, 409, 438, 461, 498, 525, 581, 613, 671, 705, 760, 773, 804, 867, 897, 964, 988, 1004, 1020, 1081, 1098, 1104, 1109, 1121, 1141, 1198, 1207, 1230, 1278, 1297, 1301, 1320, 1330, 1356, 1365, 1408, 1418, 1427, 1459, 1477, 1497, 1519, 1520, 1663, 2999, 3006, 3024, 3035, 3046, 3083, 3102, 3105, 3146, 3382, 3510, 3590, 3774
Zero-point energy: 129.3 kcal/mol
Entropy at 298.15 K (vibrations below 60 cm^-1 counted as 60): 465.8 J/(mol K)
Rotational constants (GHz): 1.117, 0.523, 0.461

NC[C@H]1C[C@@H](OCO)S[C@H](O)S1, C6H13NO3S2:

Harmonic vibrations (cm^-1): 47, 54, 81, 109, 126, 164, 192, 224, 249, 280, 298, 306, 339, 387, 404, 413, 444, 468, 481, 532, 632, 652, 728, 737, 774, 828, 864, 954, 991, 1028, 1040, 1054, 1088, 1103, 1112, 1116, 1150, 1184, 1186, 1214, 1278, 1286, 1296, 1309, 1320, 1349, 1374, 1388, 1401, 1410, 1410, 1450, 1473, 1498, 1525, 1666, 3030, 3036, 3036, 3045, 3046, 3059, 3093, 3096, 3153, 3514, 3604, 3795, 3812
Zero-point energy: 128.4 kcal/mol
Entropy at 298.15 K (vibrations below 60 cm^-1 counted as 60): 483.5 J/(mol K)
Rotational constants (GHz): 0.969, 0.514, 0.389

NC[C@H]1C[C@H](Oc2cn[nH]c2)CC[C@@H]1S(N)(=O)=O, C10H18N4O3S:

Harmonic vibrations (cm^-1): 26, 46, 50, 63, 76, 112, 127, 166, 179, 202, 244, 249, 267, 280, 293, 311, 344, 373, 392, 414, 438, 466, 499, 509, 535, 551, 593, 639, 658, 677, 690, 723, 767, 778, 812, 834, 836, 855, 891, 913, 929, 939, 963, 980, 1013, 1035, 1063, 1064, 1081, 1095, 1100, 1110, 1124, 1144, 1161, 1173, 1188, 1208, 1233, 1264, 1287, 1303, 1313, 1331, 1337, 1347, 1352, 1364, 1378, 1382, 1397, 1398, 1410, 1418, 1427, 1438, 1493, 1496, 1513, 1516, 1522, 1593, 1631, 1659, 2994, 2998, 3032, 3036, 3054, 3057, 3074, 3076, 3105, 3109, 3113, 3262, 3282, 3506, 3530, 3595, 3641, 3694
Zero-point energy: 189.0 kcal/mol
Entropy at 298.15 K (vibrations below 60 cm^-1 counted as 60): 562.5 J/(mol K)
Rotational constants (GHz): 0.756, 0.195, 0.176